Conformers, computed (isolated molecules, atoms numbered as in the SMILES, hydrogens last, machine-learned potential, ±0.1 kcal/mol):

**CN(C)C[Si](C)(C)c1ccc(C=O)cc1C#CN(C)C(=O)CS**

conformer: shape | ΔE (kcal/mol)
1: C1-N2-C4-Si5 178°; N2-C4-Si5-C6 -78°; C4-Si5-C8-C9 -4°; C10-C11-C12-O13 180°; C17-N18-C20-O21 179° | 0.00
2: C1-N2-C4-Si5 150°; N2-C4-Si5-C6 56°; C4-Si5-C8-C9 114°; C10-C11-C12-O13 0°; C17-N18-C20-O21 177° | 0.24
3: C1-N2-C4-Si5 73°; N2-C4-Si5-C6 49°; C4-Si5-C8-C9 123°; C10-C11-C12-O13 179°; C17-N18-C20-O21 -175° | 0.47
4: C1-N2-C4-Si5 -69°; N2-C4-Si5-C6 -156°; C4-Si5-C8-C9 16°; C10-C11-C12-O13 0°; C17-N18-C20-O21 -176° | 0.98
5: C1-N2-C4-Si5 -167°; N2-C4-Si5-C6 30°; C4-Si5-C8-C9 -3°; C10-C11-C12-O13 -179°; C17-N18-C20-O21 174° | 1.08

**CN(C)C[Si](C)(C)c1cccc2nccnc12**

1: C1-N2-C4-Si5 -75°; N2-C4-Si5-C6 -51°; C4-Si5-C8-C9 -122° | 0.00
2: C1-N2-C4-Si5 -56°; N2-C4-Si5-C6 -166°; C4-Si5-C8-C9 4° | 0.27
3: C1-N2-C4-Si5 -76°; N2-C4-Si5-C6 74°; C4-Si5-C8-C9 116° | 0.84
4: C1-N2-C4-Si5 -82°; N2-C4-Si5-C6 -173°; C4-Si5-C8-C9 121° | 1.22

**CN(C)C[Si](C)(C)c1cnncn1**

1: C1-N2-C4-Si5 60°; N2-C4-Si5-C6 152°; C4-Si5-C8-C9 6° | 0.00
2: C1-N2-C4-Si5 79°; N2-C4-Si5-C6 175°; C4-Si5-C8-C9 -14° | 0.09
3: C1-N2-C4-Si5 173°; N2-C4-Si5-C6 -164°; C4-Si5-C8-C9 46° | 0.56
4: C1-N2-C4-Si5 145°; N2-C4-Si5-C6 50°; C4-Si5-C8-C9 61° | 0.65
5: C1-N2-C4-Si5 83°; N2-C4-Si5-C6 62°; C4-Si5-C8-C9 -115° | 0.94

**CN(C)C[Si](C)(C)n1nc(C#N)nc1S(C)(=O)=O**

1: C1-N2-C4-Si5 -69°; N2-C4-Si5-C6 95°; C4-Si5-N8-N9 119°; N13-C14-S15-C16 -63° | 0.00
2: C1-N2-C4-Si5 162°; N2-C4-Si5-C6 101°; C4-Si5-N8-N9 130°; N13-C14-S15-C16 49° | 0.26
3: C1-N2-C4-Si5 99°; N2-C4-Si5-C6 -52°; C4-Si5-N8-N9 -135°; N13-C14-S15-C16 -23° | 1.75
4: C1-N2-C4-Si5 145°; N2-C4-Si5-C6 53°; C4-Si5-N8-N9 99°; N13-C14-S15-C16 -23° | 1.84

**CN(C)C[Si@@](C)(CCl)[C@@H]1CCCSC1**

1: C1-N2-C4-Si5 -163°; N2-C4-Si5-C6 166°; C4-Si5-C7-Cl8 -53°; C4-Si5-C9-C10 48°; Si5 on C9 equatorial | 0.00
2: C1-N2-C4-Si5 -149°; N2-C4-Si5-C6 -55°; C4-Si5-C7-Cl8 66°; C4-Si5-C9-C10 -165°; Si5 on C9 equatorial | 0.15
3: C1-N2-C4-Si5 -68°; N2-C4-Si5-C6 89°; C4-Si5-C7-Cl8 -60°; C4-Si5-C9-C10 -53°; Si5 on C9 equatorial | 0.23
4: C1-N2-C4-Si5 -168°; N2-C4-Si5-C6 39°; C4-Si5-C7-Cl8 60°; C4-Si5-C9-C10 -33°; Si5 on C9 equatorial | 0.76
5: C1-N2-C4-Si5 -86°; N2-C4-Si5-C6 48°; C4-Si5-C7-Cl8 -64°; C4-Si5-C9-C10 -172°; Si5 on C9 equatorial | 0.87

**CN(C)Cc1c(C(=O)F)cnc2ccncc12**

1: C1-N2-C4-C5 74°; N2-C4-C5-C6 42°; C5-C6-C7-O8 -137° | 0.00
2: C1-N2-C4-C5 170°; N2-C4-C5-C6 114°; C5-C6-C7-O8 -20° | 0.28
3: C1-N2-C4-C5 75°; N2-C4-C5-C6 60°; C5-C6-C7-O8 35° | 0.41
4: C1-N2-C4-C5 170°; N2-C4-C5-C6 118°; C5-C6-C7-O8 152° | 1.30